Conformers, computed (isolated molecules, atoms numbered as in the SMILES, hydrogens last, ±0.1 kcal/mol)

ON[C@@]1(NCc2cscn2)S[C@@H](CS)CCC[C@H]2CCCC[C@@H]21

| conformer | shape | relative energy (kcal/mol) |
| --- | --- | --- |
| 1 | H24-O1-N2-C3 116°; O1-N2-C3-N4 179°; N2-C3-N4-C5 44°; C3-N4-C5-C6 166°; N4-C5-C6-C7 -108°; C17 on C18 equatorial; C3 on C23 equatorial | 0.00 |
| 2 | H24-O1-N2-C3 114°; O1-N2-C3-N4 178°; N2-C3-N4-C5 42°; C3-N4-C5-C6 170°; N4-C5-C6-C7 -125°; C17 on C18 equatorial; C3 on C23 equatorial | 0.75 |
| 3 | H24-O1-N2-C3 126°; O1-N2-C3-N4 -68°; N2-C3-N4-C5 60°; C3-N4-C5-C6 151°; N4-C5-C6-C7 -1°; C17 on C18 equatorial; C3 on C23 equatorial | 2.44 |
| 4 | H24-O1-N2-C3 108°; O1-N2-C3-N4 169°; N2-C3-N4-C5 44°; C3-N4-C5-C6 -81°; N4-C5-C6-C7 150° | 4.29 |
| 5 | H24-O1-N2-C3 -131°; O1-N2-C3-N4 -42°; N2-C3-N4-C5 -55°; C3-N4-C5-C6 -180°; N4-C5-C6-C7 117°; C17 on C18 equatorial; C3 on C23 equatorial | 4.88 |

c1ncc(NC[C@@H]2CCSC[C@@H]3CCCCC[C@@H]3C2)o1

| conformer | shape | relative energy (kcal/mol) |
| --- | --- | --- |
| 1 | C3-C4-N5-C6 12°; C4-N5-C6-C7 -81°; N5-C6-C7-C8 -64° | 0.00 |
| 2 | C3-C4-N5-C6 12°; C4-N5-C6-C7 -170°; N5-C6-C7-C8 -63° | 0.94 |
| 3 | C3-C4-N5-C6 -13°; C4-N5-C6-C7 175°; N5-C6-C7-C8 64° | 1.04 |
| 4 | C3-C4-N5-C6 13°; C4-N5-C6-C7 -174°; N5-C6-C7-C8 -167° | 1.04 |
| 5 | C3-C4-N5-C6 -14°; C4-N5-C6-C7 175°; N5-C6-C7-C8 65° | 1.80 |

c1ncc(NC[C@@H]2CCSC[C@H]3CCCCC[C@H]3C2)o1

| conformer | shape | relative energy (kcal/mol) |
| --- | --- | --- |
| 1 | C3-C4-N5-C6 14°; C4-N5-C6-C7 -178°; N5-C6-C7-C8 -68° | 0.00 |
| 2 | C3-C4-N5-C6 12°; C4-N5-C6-C7 -173°; N5-C6-C7-C8 60° | 0.19 |
| 3 | C3-C4-N5-C6 -14°; C4-N5-C6-C7 178°; N5-C6-C7-C8 62° | 0.39 |
| 4 | C3-C4-N5-C6 -12°; C4-N5-C6-C7 177°; N5-C6-C7-C8 -64° | 0.58 |
| 5 | C3-C4-N5-C6 -19°; C4-N5-C6-C7 109°; N5-C6-C7-C8 61° | 0.91 |

COC(=O)[C@@H](C[SiH3])OC(C)=O

| conformer | shape | relative energy (kcal/mol) |
| --- | --- | --- |
| 1 | C1-O2-C3-O4 1°; O2-C3-C5-C6 84°; C3-C5-C6-Si7 -60°; C3-C5-O8-C9 64°; C5-O8-C9-C10 -175° | 0.00 |
| 2 | C1-O2-C3-O4 -1°; O2-C3-C5-C6 82°; C3-C5-C6-Si7 174°; C3-C5-O8-C9 66°; C5-O8-C9-C10 -176° | 0.07 |
| 3 | C1-O2-C3-O4 -1°; O2-C3-C5-C6 75°; C3-C5-C6-Si7 60°; C3-C5-O8-C9 68°; C5-O8-C9-C10 -175° | 0.66 |
| 4 | C1-O2-C3-O4 4°; O2-C3-C5-C6 -98°; C3-C5-C6-Si7 -58°; C3-C5-O8-C9 64°; C5-O8-C9-C10 -179° | 0.78 |
| 5 | C1-O2-C3-O4 1°; O2-C3-C5-C6 -103°; C3-C5-C6-Si7 64°; C3-C5-O8-C9 67°; C5-O8-C9-C10 -178° | 1.09 |

COC(=O)c1cccc(O)c1C1CC1

| conformer | shape | relative energy (kcal/mol) |
| --- | --- | --- |
| 1 | C1-O2-C3-O4 -2°; O2-C3-C5-C6 -34°; C8-C9-O10-H21 176°; C9-C11-C12-C13 55° | 0.00 |
| 2 | C1-O2-C3-O4 3°; O2-C3-C5-C6 -136°; C8-C9-O10-H21 -175°; C9-C11-C12-C13 -57° | 0.50 |
| 3 | C1-O2-C3-O4 -4°; O2-C3-C5-C6 134°; C8-C9-O10-H21 0°; C9-C11-C12-C13 129° | 3.29 |
| 4 | C1-O2-C3-O4 -1°; O2-C3-C5-C6 -41°; C8-C9-O10-H21 -1°; C9-C11-C12-C13 56° | 3.37 |

O=C(Cc1cccs1)/N=C/O

| conformer | shape | relative energy (kcal/mol) |
| --- | --- | --- |
| 1 | O1-C2-C3-C4 -113°; C2-C3-C4-C5 93°; O1-C2-N9-C10 37°; N9-C10-O11-H18 1° | 0.00 |
| 2 | O1-C2-C3-C4 119°; C2-C3-C4-C5 107°; O1-C2-N9-C10 -41°; N9-C10-O11-H18 -1° | 0.00 |
| 3 | O1-C2-C3-C4 -114°; C2-C3-C4-C5 87°; O1-C2-N9-C10 37°; N9-C10-O11-H18 1° | 0.00 |
| 4 | O1-C2-C3-C4 -9°; C2-C3-C4-C5 74°; O1-C2-N9-C10 28°; N9-C10-O11-H18 1° | 0.89 |